Calculated conformers (isolated molecules, atoms numbered as in the SMILES, hydrogens last, from a machine-learned potential, ±0.1 kcal/mol)

**CC/N=C/C=C/C(=O)OC**

| conformer | shape | energy above the lowest (kcal/mol) |
| --- | --- | --- |
| 1 | C1-C2-N3-C4 121°; N3-C4-C5-C6 -180°; C5-C6-C7-O8 1°; C6-C7-O9-C10 180° | 0.00 |
| 2 | C1-C2-N3-C4 120°; N3-C4-C5-C6 -180°; C5-C6-C7-O8 179°; C6-C7-O9-C10 179° | 0.32 |
| 3 | C1-C2-N3-C4 -180°; N3-C4-C5-C6 180°; C5-C6-C7-O8 1°; C6-C7-O9-C10 180° | 1.81 |
| 4 | C1-C2-N3-C4 179°; N3-C4-C5-C6 -180°; C5-C6-C7-O8 -180°; C6-C7-O9-C10 -180° | 2.12 |

**CC/N=C/C=C\C(=O)OC**

| conformer | shape | energy above the lowest (kcal/mol) |
| --- | --- | --- |
| 1 | C1-C2-N3-C4 -119°; N3-C4-C5-C6 -180°; C5-C6-C7-O8 0°; C6-C7-O9-C10 -180° | 0.00 |
| 2 | C1-C2-N3-C4 -121°; N3-C4-C5-C6 179°; C5-C6-C7-O8 -177°; C6-C7-O9-C10 180° | 1.68 |

**CC/N=C\C=C/C(=O)OC**

| conformer | shape | energy above the lowest (kcal/mol) |
| --- | --- | --- |
| 1 | C1-C2-N3-C4 92°; N3-C4-C5-C6 177°; C5-C6-C7-O8 -4°; C6-C7-O9-C10 180° | 0.00 |
| 2 | C1-C2-N3-C4 179°; N3-C4-C5-C6 -178°; C5-C6-C7-O8 -2°; C6-C7-O9-C10 180° | 0.04 |
| 3 | C1-C2-N3-C4 137°; N3-C4-C5-C6 -176°; C5-C6-C7-O8 4°; C6-C7-O9-C10 -180° | 0.29 |
| 4 | C1-C2-N3-C4 -95°; N3-C4-C5-C6 -171°; C5-C6-C7-O8 -177°; C6-C7-O9-C10 179° | 1.24 |

**CC/N=C\C=C\C(=O)OC**

| conformer | shape | energy above the lowest (kcal/mol) |
| --- | --- | --- |
| 1 | C1-C2-N3-C4 90°; N3-C4-C5-C6 -179°; C5-C6-C7-O8 0°; C6-C7-O9-C10 180° | 0.00 |
| 2 | C1-C2-N3-C4 -180°; N3-C4-C5-C6 180°; C5-C6-C7-O8 0°; C6-C7-O9-C10 180° | 0.21 |
| 3 | C1-C2-N3-C4 -92°; N3-C4-C5-C6 180°; C5-C6-C7-O8 -179°; C6-C7-O9-C10 180° | 0.66 |
| 4 | C1-C2-N3-C4 -180°; N3-C4-C5-C6 -180°; C5-C6-C7-O8 -180°; C6-C7-O9-C10 180° | 0.84 |

**CO/C(=C\S)C1CC1**

| conformer | shape | energy above the lowest (kcal/mol) |
| --- | --- | --- |
| 1 | C1-O2-C3-C4 145°; C3-C4-S5-H13 3°; O2-C3-C6-C7 161° | 0.00 |
| 2 | C1-O2-C3-C4 149°; C3-C4-S5-H13 -1°; O2-C3-C6-C7 -73° | 0.08 |
| 3 | C1-O2-C3-C4 -140°; C3-C4-S5-H13 171°; O2-C3-C6-C7 -92° | 0.98 |
| 4 | C1-O2-C3-C4 149°; C3-C4-S5-H13 -177°; O2-C3-C6-C7 -72° | 1.19 |

**NCc1ccc(Cc2ccccc2)s1**

| conformer | shape | energy above the lowest (kcal/mol) |
| --- | --- | --- |
| 1 | H15-N1-C2-C3 -54°; N1-C2-C3-C4 103°; C5-C6-C7-C8 -115°; C6-C7-C8-C9 58° | 0.00 |
| 2 | H15-N1-C2-C3 -53°; N1-C2-C3-C4 110°; C5-C6-C7-C8 -122°; C6-C7-C8-C9 -115° | 0.02 |
| 3 | H15-N1-C2-C3 64°; N1-C2-C3-C4 109°; C5-C6-C7-C8 0°; C6-C7-C8-C9 91° | 0.04 |
| 4 | H15-N1-C2-C3 -175°; N1-C2-C3-C4 24°; C5-C6-C7-C8 -115°; C6-C7-C8-C9 -111° | 0.89 |